Computed geometry of CC(=O)O[C@H]1COC(=O)[C@@H]1S(C)(=O)=O, C7H10O6S (gas phase, Å, at the energy minimum)

Rotational constants (GHz): 1.059, 0.426, 0.372

24
CC(=O)O[C@H]1COC(=O)[C@@H]1S(C)(=O)=O
O -0.569 1.489 2.425
H 1.028 1.146 0.254
H 4.432 -1.644 -1.029
C 3.438 -1.845 -0.647
O -1.761 2.307 0.406
H -3.443 1.433 2.494
C -0.785 -0.101 0.376
O 3.021 0.504 -1.002
S -1.468 1.255 1.335
O -2.734 -1.021 -0.757
H 0.796 0.502 -2.429
C 2.630 -0.586 -0.685
C -1.689 -0.440 -0.803
H 3.497 -2.205 0.378
O -1.136 0.014 -1.937
C -2.975 0.604 1.967
O 1.349 -0.822 -0.303
C 0.068 0.756 -1.668
H 2.949 -2.614 -1.241
H -2.746 -0.204 2.655
C 0.516 0.343 -0.271
H -0.659 -0.952 1.041
H -0.167 1.817 -1.699
H -3.592 0.263 1.142